Calculated reaction enthalpies from bond strengths (isolated molecules, 298.15 K, bond dissociation enthalpies in kJ/mol, machine-learned potential, ±2 kJ/mol)

CC(=O)N(C)CCCO + ClCl → CC(=O)N(C)CCCl + OCCl: ΔH -82 kJ/mol
  broken: C-C in CC(=O)N(C)CCCO 384, Cl-Cl in ClCl 242
  formed: C-Cl in CC(=O)N(C)CCCl 360, C-Cl in OCCl 348

C#Cc1oc(-c2ccccc2)cc1N + ClCl → Cl + C#Cc1oc(-c2cccc(Cl)c2)cc1N: ΔH -122 kJ/mol
  broken: H-C in C#Cc1oc(-c2ccccc2)cc1N 472, Cl-Cl in ClCl 242
  formed: H-Cl in Cl 431, C-Cl in C#Cc1oc(-c2cccc(Cl)c2)cc1N 405